Bond lengths and angles, computed (gas phase, atoms numbered as in the SMILES, hydrogens last)

CO[C@@](O)(CBr)c1ccc(C)cc1

bond	length (Å)
C1-O2	1.421
O2-C3	1.404
C3-O4	1.398
C3-C5	1.525
C5-Br6	1.946
C3-C7	1.519
C7:C8	1.391
C8:C9	1.391
C9:C10	1.393
C10-C11	1.502
C10:C12	1.395
C12:C13	1.388
C13:C7	1.394
C1-H14	1.091
C1-H15	1.085
C1-H16	1.089
O4-H17	0.965
C5-H18	1.084
C5-H19	1.084
C8-H20	1.080
C9-H21	1.082
C11-H22	1.088
C11-H23	1.088
C11-H24	1.091
C12-H25	1.082
C13-H26	1.082

angle	value (degrees)
C1-O2-C3	114.3
O2-C3-O4	112.0
O2-C3-C5	105.7
O2-C3-C7	111.9
O4-C3-C5	111.5
O4-C3-C7	108.1
C5-C3-C7	107.7
C3-C5-Br6	111.7
C3-C7-C8	121.7
C3-C7-C13	119.2
C8-C7-C13	119.1
C7-C8-C9	120.1
C8-C9-C10	121.2
C9-C10-C11	121.0

C=CCC(=O)C(=O)C[N+](=O)[O-]

bond	length (Å)
C1=C2	1.330
C2-C3	1.493
C3-C4	1.501
C4=O5	1.209
C4-C6	1.532
C6=O7	1.205
C6-C8	1.516
C8-N9	1.492
N9=O10	1.225
N9-O11	1.214
C1-H12	1.082
C1-H13	1.080
C2-H14	1.082
C3-H15	1.096
C3-H16	1.091
C8-H17	1.086
C8-H18	1.085

angle	value (degrees)
C1-C2-C3	123.4
C2-C3-C4	113.0
C3-C4-O5	125.7
C3-C4-C6	116.6
O5-C4-C6	117.7
C4-C6-O7	122.0
C4-C6-C8	115.5
O7-C6-C8	122.4
C6-C8-N9	109.2
C8-N9-O10	116.3
C8-N9-O11	117.7
O10-N9-O11	126.0

CN[C@@H](CO)Nc1nc(Cl)c([C@@H](CCO)Sc2cncnc2)s1

bond	length (Å)
C1-N2	1.456
N2-C3	1.446
C3-C4	1.524
C4-O5	1.424
C3-N6	1.469
N6-C7	1.354
C7:N8	1.308
N8:C9	1.366
C9-Cl10	1.716
C9:C11	1.360
C11-C12	1.479
C12-C13	1.526
C13-C14	1.523
C14-O15	1.417
C12-S16	1.860
S16-C17	1.762
C17:C18	1.391
C18:N19	1.333
N19:C20	1.332
C20:N21	1.335
N21:C22	1.333
C11:S23	1.742
S23:C7	1.744
C22:C17	1.393
C1-H24	1.092
C1-H25	1.097
C1-H26	1.087
N2-H27	1.011
C3-H28	1.089
C4-H29	1.088
C4-H30	1.090
O5-H31	0.958
N6-H32	1.008
C12-H33	1.089
C13-H34	1.091
C13-H35	1.094
C14-H36	1.088
C14-H37	1.093
O15-H38	0.960
C18-H39	1.083
C20-H40	1.082
C22-H41	1.084

angle	value (degrees)
C1-N2-C3	116.8
N2-C3-C4	113.2
N2-C3-N6	115.6
C4-C3-N6	106.1
C3-C4-O5	113.0
C3-N6-C7	118.7
N6-C7-N8	123.1
N6-C7-S23	121.7
N8-C7-S23	115.2
C7-N8-C9	109.2
N8-C9-Cl10	117.7
N8-C9-C11	118.6
Cl10-C9-C11	123.6
C9-C11-C12	128.6

CNc1ccc(Cl)cc1

bond	length (Å)
C1-N2	1.446
N2-C3	1.388
C3:C4	1.402
C4:C5	1.383
C5:C6	1.391
C6-Cl7	1.734
C6:C8	1.384
C8:C9	1.392
C9:C3	1.397
C1-H10	1.089
C1-H11	1.095
C1-H12	1.086
N2-H13	1.005
C4-H14	1.082
C5-H15	1.080
C8-H16	1.080
C9-H17	1.079

angle	value (degrees)
C1-N2-C3	119.9
N2-C3-C4	119.5
N2-C3-C9	122.0
C4-C3-C9	118.4
C3-C4-C5	121.1
C4-C5-C6	119.6
C5-C6-Cl7	119.7
C5-C6-C8	120.3
Cl7-C6-C8	120.0
C6-C8-C9	120.0
C8-C9-C3	120.6